**Geometry (calculated, isolated molecules, Å, at the energy minimum)**

23
C8H12N2O
H 1.2432 2.2118 -2.7043
C 1.1214 -2.3429 3.3576
C 0.2141 2.4619 -2.4561
N -0.3246 -0.5617 -0.6155
H 0.0166 -0.9207 4.5663
H -2.3436 0.4645 -1.5850
H -0.7194 0.0521 2.0916
H 0.2281 -2.5591 -0.4352
C -0.0723 -0.7760 2.3140
H 1.5987 -1.4527 -0.4375
H -0.2629 2.8765 -3.3426
C -1.8841 1.4405 -1.7014
H 0.2208 3.2307 -1.6760
C 0.5623 -1.5768 -0.0917
C 0.5398 -1.5640 1.3975
H -2.3746 1.9908 -2.5019
H 1.2871 0.3138 -1.6032
H 1.6453 -3.0342 3.9906
H -2.0079 1.9910 -0.7632
C 0.2152 0.3023 -1.3820
N -0.4878 1.2701 -2.0374
C 0.3100 -1.2875 3.5991
O 1.2749 -2.5304 2.0161
SMILES: CN(C)/C=N/Cc1ccco1

32
C12H19N
H -1.5499 -1.4428 0.4961
H -1.6825 -0.5208 3.1783
C -0.7939 -0.7896 0.0737
H -0.5517 -1.4971 -3.9562
H -0.0447 1.6446 3.3507
C 1.1458 0.9647 -0.9828
H 1.6087 -0.8171 -2.0192
H 1.0352 2.0705 0.7881
H 1.1252 -0.8432 2.0139
C 0.6752 1.2063 0.2409
H -1.1845 0.9478 1.2271
H 1.2028 -1.3110 -4.1671
C -0.6729 -0.9315 3.2390
H -0.7258 -2.0172 3.2016
C 0.2555 -0.7737 -4.1443
C 0.6215 0.7802 3.3750
H 1.8655 1.6356 -1.4355
N 0.3193 0.2904 -3.1610
C -0.3189 0.3335 0.9424
C -0.3145 -1.0434 -1.1449
H 0.9401 -0.9180 4.7154
C 0.2646 -0.2104 2.2437
C -0.9285 1.0343 -3.1311
H -0.4261 0.0722 5.2579
C 0.7245 -0.1973 -1.8314
H -0.8745 1.8130 -2.3728
H -1.8000 0.4012 -2.9128
H -0.6946 -1.8969 -1.6937
H 1.6506 1.1243 3.4515
H 0.0849 -0.3390 -5.1285
H -1.0814 1.5056 -4.1010
C 0.1248 -0.2753 4.3871
SMILES: CN(C)[C@@H]1C=C[C@@H](C2CCC2)C=C1

36
C16H12N6S2
C -0.2256 1.7621 -2.0752
N 2.8446 -0.1928 3.0722
N -2.2161 2.1271 2.6636
C 0.1635 0.6583 -3.1294
N 1.1870 -2.1264 -0.9569
C -1.9235 -1.1420 -2.9787
C -3.0926 -1.2323 -2.2149
H -2.9821 2.6650 3.0246
N 0.6689 0.3891 3.1091
C -1.1431 -0.0210 -2.7658
H -0.3699 2.7615 -2.4818
C -2.6276 0.8664 -1.0723
H 3.1318 -2.8077 -1.1155
H -1.6578 -1.9226 -3.6775
C 3.9355 -1.5090 1.3901
N -0.8931 0.9758 1.3685
C 3.9293 -0.8206 2.5766
C 1.5897 -0.8775 1.1567
H -4.3446 -0.3667 -0.6988
C -0.4672 1.0126 2.6561
C -1.4854 0.9602 -1.8436
H 0.4314 1.8077 -1.2079
C -2.0081 1.6893 1.4156
H -3.7445 -2.0862 -2.3353
H 0.9710 0.6916 4.0219
H 4.8210 -2.0140 1.0341
C 2.7291 -1.5443 0.6738
C 2.4209 -2.2287 -0.5415
H 4.8180 -0.7562 3.1888
S -3.0815 2.1081 0.1035
S 0.2882 -1.1663 0.0495
C 1.7009 -0.2096 2.4051
C -3.4402 -0.2548 -1.2806
H 0.2380 1.0141 -4.1554
H 1.0542 0.0870 -2.8735
N -1.2203 1.7027 3.4947
SMILES: c1cc2c(c(Sc3nc(Nc4nccc5cnsc45)n[nH]3)c1)CC2